Reaction energies, calculated (gas phase, 298.15 K, machine-learned potential, ±0.8 kcal/mol)

reaction: heat of reaction (kcal/mol), ΔG (kcal/mol)
NCN(C=O)CC(N)=O + C ⇌ CC(N)=O + CN(C=O)CN: 7.2, 2.6
NCN(C=O)CC(N)=O + O ⇌ N + NCN(C=O)CC(=O)O: 4.2, 4.4
NCN(C=O)CC(N)=O + O ⇌ NCNCC(N)=O + O=CO: 10.7, 8.4
NCN(C=O)CC(N)=O + ClCl ⇌ NCN(C=O)C(Cl)C(N)=O + Cl: -26.0, -25.5
NCN(C=O)CC(N)=O + OO ⇌ NCN(CC(N)=O)C(=O)O + O: -81.9, -80.6
NCN(C=O)CC(N)=O + C ⇌ CCN(C=O)CN + NC=O: 11.2, 8.1
NCN(C=O)CC(N)=O + ClCl ⇌ NC(=O)CN(C=O)C(N)Cl + Cl: -31.8, -31.1
NCN(C=O)Cc1ccc(F)cc1 + O ⇌ NCNCc1ccc(F)cc1 + O=CO: 9.5, 8.0
NCN(C=O)Cc1ccc(F)cc1 + O[N+](=O)[O-] ⇌ NCN(C=O)Cc1ccc(F)c([N+](=O)[O-])c1 + O: -23.1, -21.2
NCN(C=O)Cc1ccc(F)cc1 + ClCl ⇌ NC(Cl)N(C=O)Cc1ccc(F)cc1 + Cl: -31.3, -30.1
NCN(C=O)Cc1ccc(F)cc1 + ClCl ⇌ NCN(C=O)Cc1ccc(F)cc1Cl + Cl: -29.3, -28.1
NCN(C=O)Cc1ccc(F)cc1 + O[N+](=O)[O-] ⇌ NCN(C=O)Cc1ccc(F)cc1[N+](=O)[O-] + O: -27.0, -24.6
NCN(C=O)Cc1ccc(F)cc1 + ClCl ⇌ NCN(C=O)Cc1ccc(F)c(Cl)c1 + Cl: -26.7, -25.9
NCN(C=O)Cc1ccc(F)cc1 + OO ⇌ NCN(Cc1ccc(F)cc1)C(=O)O + O: -82.8, -81.0
NCN(C=O)Cc1ccc(F)cc1 + C ⇌ CN(C=O)CN + Cc1ccc(F)cc1: 4.4, 1.0
Nc1ccc(CN(C=O)CC(=O)O)cc1 + O[N+](=O)[O-] ⇌ Nc1ccc(CN(C=O)CC(=O)O)c([N+](=O)[O-])c1 + O: -28.9, -26.7
Nc1ccc(CN(C=O)CC(=O)O)cc1 ⇌ CN(C=O)Cc1ccc(N)cc1 + O=C=O: -6.9, -19.1
Nc1ccc(CN(C=O)CC(=O)O)cc1 + ClCl ⇌ Nc1ccc(CN(C=O)CC(=O)O)c(Cl)c1 + Cl: -29.9, -28.9
Nc1ccc(CN(C=O)CC(=O)O)cc1 + ClCl ⇌ Nc1ccc(CN(C=O)CC(=O)O)cc1Cl + Cl: -29.7, -29.9
Nc1ccc(CN(C=O)CC(=O)O)cc1 + OO ⇌ Nc1ccc(CN(CC(=O)O)C(=O)O)cc1 + O: -81.9, -81.5
Nc1ccc(CN(C=O)CC(=O)O)cc1 + C ⇌ CCN(C=O)Cc1ccc(N)cc1 + O=CO: 8.2, 4.8
Nc1ccc(CN(C=O)CC(=O)O)cc1 + CO ⇌ COC(=O)CN(C=O)Cc1ccc(N)cc1 + O: -5.3, -5.0
Nc1ccc(CN(C=O)CC(=O)O)cc1 + ClCl ⇌ Nc1ccc(C(Cl)N(C=O)CC(=O)O)cc1 + Cl: -29.2, -29.5
O=CCN(C=O)COc1ccccc1 + ClCl ⇌ O=CCN(C=O)COc1ccccc1Cl + Cl: -28.4, -28.1
O=CCN(C=O)COc1ccccc1 + NO ⇌ O=CN(CC=NO)COc1ccccc1 + O: -12.8, -11.9
O=CCN(C=O)COc1ccccc1 + CN ⇌ CN=CCN(C=O)COc1ccccc1 + O: -6.0, -4.5
O=CCN(C=O)COc1ccccc1 + [H][H] ⇌ O=CN(CCO)COc1ccccc1: -21.2, -11.8
O=CCN(C=O)COc1ccccc1 + ClCl ⇌ O=CCN(C=O)C(Cl)Oc1ccccc1 + Cl: -28.3, -28.1
O=CCN(C=O)COc1ccccc1 + O[N+](=O)[O-] ⇌ O=CCN(C=O)COc1cccc([N+](=O)[O-])c1 + O: -30.3, -28.6
O=CCN(C=O)COc1ccccc1 + OO ⇌ O=CN(COc1ccccc1)CC(=O)O + O: -88.5, -87.1
O=CCN(C=O)COc1ccccc1 + O ⇌ O=CCNCOc1ccccc1 + O=CO: 5.5, 3.5